Molecules heated until they break, 1.5 ps at each temperature, calculated:

| SMILES | first breaks at (K) | bonds broken | pieces |
| --- | --- | --- | --- |
| Pc1ccc(C2COCCOC(c3ccc(P)cc3)CO2)cc1 | 4000 | 2 C–C, 2 C–O and C–P | C8H9P, C7H7OP, C2H4O and CH2O |
| FC(F)(F)C#CSSc1ccc(C2CCCC(c3ccc(SSC#CC(F)(F)F)cc3)C2)cc1 | 3200 | S–S | C21H18F3S3 and C3F3S |
| [N-]=[N+]=NC(=O)C(=O)OC(=O)C1COC([SiH2]Pc2ccccc2)COC(C(=O)c2ccc(SBr)cc2)CO1 | 2500 | C–C, C–O and N=N | C22H21BrNO8PSSi and N2 (nitrogen) |
| c1ccc(C23C4(c5ccccc5)C5(c6ccccc6)C2(c2ccccc2)C2(c6ccccc6)C3(c3ccccc3)C4(c3ccccc3)C52c2ccccc2)cc1 | none up to 4000 | none | C56H40 |
| CC(C)(C#CC12CC(O)(C1)C2)C(F)(F)c1ccccc1 | 3200 | 4 C–C | C13H10F2, C3H5O and CH3 |
| O=C(NSNNP)C(BOO/N=N/Br)(C#Cc1ccccc1)[N+](=O)[O-] | 1000 | B–C and O–O | C10H10N4O3PS, N2BrO and BHO |
| CC(C)(C12CC(C#N)(C1)C2)[Si]1(N=NN=[N+]=[N-])O[SiH2]O[SiH](C(=O)ONNC(F)(F)N=[N+]=[N-])O1 | 1800 | N–H, N–N, N–O and N–Si | C10H16N4O5Si3, CHF2N5 and N2 |
| ONc1ccc(OOC23CC(OOc4ccc(NO)cc4)(C2)C3)cc1 | 1800 | C–C and 2 O–O | 2 C6H6NO2 and C5H6O2 |
| CC(C)(NC(C)(C)OOC(=O)NN=[N+]=[N-])OOC(=O)NN=[N+]=[N-] | 1000 | C–N, N=N, N–H and O–O | C7H14N5O4, CO2, 2 N2 and H |
| B/N=N/O[Si]1([SiH2][SiH2]PBr)O[SiH](BC(F)(F)C(C)(C)C)O[Si](Br)(BNO)O1 | 1000 | B–H, B–N, C–F and N–O | C5H21B3Br2F2NO5PSi5 and N2 (nitrogen) |
| CC(C)(C)C1CC12CC2COOS | 1800 | C–C and O–O | C9H15, CH2O and HSO |
| ONOC12CC(ONO)(C1)C2 | 3200 | 2 C–C and 2 N–O | C5H7NO2, H2NO and HO |

---

| SMILES | first breaks at (K) | bonds broken | pieces |
| --- | --- | --- | --- |
| O=C(ONO)SC#Cc1csc(C#CSC(=O)ONO)c1C#CSC(=O)ONO | 1800 | 2 C–S and 2 N–O | C11H3NO3S4, 2 H2NO and 2 CO2 |
| [N-]=[N+]=NB[SiH2][SiH2]NPPN=[N+]=[N-] | 3200 | B–H and N=N | BP2Si2H8N5 and N2 |
| O=C(NO)C12CC3CC(C1)CC(C(=O)NO)(C3)C2 | 3200 | 5 C–C, 2 C–H and 2 N–O | C10H12, 2 CHNO and 2 H2O (water) |
| N#CC12CC(COC3CC(S)CC(C45CC(C(=O)C67CC(C6)C7)(C4)C5)C3)(C1)C2 | 3200 | 5 C–C, 2 C–H, C–O and C–S | C17H21O, C7H7NO, H2S (hydrogen sulfide) and H |

---

| SMILES | first breaks at (K) | bonds broken | pieces |
| --- | --- | --- | --- |
| O=CPNNC(=O)[PH]1=NP(C(=O)NNPC=O)(C(=O)NNPC=O)=N[PH2]=N1 | 3200 | C–H, C–N, 5 C–P, 2 N–N, N–P and P–H | P3H2N3, CH2OP, 2 PH3N, H2N2, 2 CHNO and 3 other small pieces |
| CC(C)(OOBr)Oc1ccc2c(c1)C1c3ccccc3C2c2cc(NO)ccc21 | 2500 | C–C and O–O | C22H17NO3, CH3 and BrO |
| COOOPC12C3C4(C(=O)O/N=N/C(F)(F)F)C1C1(C(C)(C)C(F)(F)SC(C)(C)C)C2(C)C3(C23CC(C(F)(F)SSP)(C2)C3)C41C(=O)NCl | 1000 | O–O | C26H30ClF7N3O4P2S3 and CH3O2 |
| O=C(Oc1ccccc1)C1COC(C(=O)Oc2ccccc2)COC(C(=O)Oc2ccccc2)CO1 | 4000 | 2 C–C, C–H and 5 C–O | C9H8O2, C6H5O, C6H5, C2H3O, C2H2O2 and 3 other small pieces |
| CC(C)(C(=O)O)[SiH]1O[SiH2]O[SiH](C(C)(C)C(=O)O)O1 | 4000 | C=O, 2 C–C, 2 C–H, C–Si and O–H | C4H10O4Si3, C3H2O2, CH3, HO and H2 (hydrogen) |
| CC(C)(C=Cc1csc(C=CC(C)(C)C(F)(F)Cl)c1)C(F)(F)Cl | 4000 | C–C and C–H | C15H14Cl2F4S, CH3 and H |
| COC(=O)CC1COCCOC(CC(=O)OC)CO1 | 3200 | C–C and C–O | C10H17O5, CH3 and CO2 (carbon dioxide) |
| O=COC(=O)OC(=O)c1cc2ccccc2cc1C(=O)OC(=O)OC=O | 3200 | C–C, 2 C–H and 4 C–O | C11H7O, 4 CO2, CO and H |
| O=C(SO)SN(SC(=O)SO)SC(=O)SO | 3200 | 4 C–S, 2 N–S, O–H and O–S | HNS2, 2 COS (carbonyl sulfide), HSO, HO, CO (carbon monoxide) and SO |
| CC(C)(F)BNC1CCCC(NBC(C)(C)F)C1 | 3200 | B–C, C–F, 2 C–H and C–N | C9H17BFN, C3H6 and BH3NF |
| CON(C#C/N=N/BP)[N+](=O)[O-] | 1800 | N–N and N–O | C2H3BN3P, CH3O and NO2 |
| NC1C(P)CC1NNNO | 1800 | C–C, N–H, N–N and N–O | C4H10N2P, HN2 and H2O |

---

SMILES                                                                                                                first breaks at (K)  bonds broken                            pieces
O=C(Nc1ccccc1)c1cccc(C(=O)Nc2ccccc2)c1C(=O)Nc1ccccc1                                                                  4000                 C–C and C–N                             C20H15N2O2, C6H6N and CO
O=[N+]([O-])SBC1CC(BS[N+](=O)[O-])CC(BS[N+](=O)[O-])C1                                                                1800                 B–C, B–S and N=O                        C6H11B2N2O4S2, BHO and NSO
O=C(NS)C(=O)C1CC(NPC23CC4CC(CC(C4)C2)C3)C1SSC1CCCCC1                                                                  3200                 3 C–C, C–P, 2 C–S, N–H and N–S          C10H15, C6H11, C4H6NP, CHNO, HS2 and 2 other small pieces
O=[N+]([O-])C(F)(F)C12CC(SC3CCCCC3)(C1)C2                                                                             2500                 C–C and C–N                             C12H17F2S and NO2
C=CC(C)(C)c1ccc2c(c1)C1(Nc3ccccc3)c3ccccc3C2(C=CC(=O)OCc2ccccc2)c2cc(C(=O)NC3CC3)ccc21                                3200                 C–O                                     C38H33N2O3 and C7H7
[SiH3]/C=C/Sc1ccc2c(c1)C1(S/C=C/[SiH3])c3ccc(S/C=C/[SiH3])cc3C2(S/C=C/[SiH3])c2cc(S/C=C/[SiH3])ccc21                  4000                 2 C–C, 3 C–H, 3 C–S, 4 C–Si and 3 Si–H  C16H8S4, C8H8SSi, 2 H3Si, 3 C2H2, H2Si and 3 other small pieces
BrSS[SiH2]C12CC(NNPC3CC3)(C1)C2                                                                                       3200                 2 C–C and N–P                           C5H10BrN2S2Si and C3H6P
CC(C)(C#C[SiH]1O[Si](C#CC(C)(C)C(O)(F)F)(C#CC(C)(C)C(O)(F)F)O[Si](C#CC(C)(C)C(O)(F)F)(C#CC(C)(C)C(O)(F)F)O1)C(O)(F)F  4000                 4 C–C, C–F and O–H                      C26H27F5O6Si3, 2 CHF2O, 2 CH3 and HF (hydrogen fluoride)
NCSSC1CC(SSCN)C1SSCN                                                                                                  2500                 C–C, C–N and S–S                        C6H13N2S5, CH2S and H2N
BC12CC([SiH2]C(F)(F)F)(C1)C2                                                                                          4000                 B–H and 3 C–C                           C4H7F3Si and C2H3B
COC(=O)[PH]1=NP(PNO)(SSC(=O)C(F)(F)C2CC2)=NP(C(=O)C#CC23CC(C2)C3)(C2CCCCC2)=N1                                        2500                 C–C, C–H, 2 C–P, N–O, P–P and P–S       C5H6F2O2S2, C8H8O, C6H10, C2H4N3O2P3 and PH2N
C1CC1C1COC(C2CC2)COC(C2CC2)CO1                                                                                        3200                 3 C–C and 2 C–O                         C5H8O, C5H8, C4H6O and CH2O
SNc1ccc2c(c1)C1c3ccccc3C2(NS)c2cc(NS)ccc21                                                                            3200                 C–C, 2 N–S and S–H                      C20H15N3S and 2 HS
COc1ccc(-c2ccc3ccc4cc(F)cc5ccc2c3c45)cc1                                                                              none up to 4000      none                                    C23H15FO
CC(C)(O)c1cc2ccccc2c(C(C)(C)O)c1C(C)(C)O                                                                              3200                 C–C and O–H                             C16H19O2, C3H6O and H
C1C2CC3CC1CC([SiH](C14CC5CC(CC(C5)C1)C4)C14CC5CC(CC(C5)C1)C4)(C2)C3                                                   4000                 6 C–C and 2 C–H                         C27H40Si, C3H5 and H
Cc1sc(C)c(C)c1C                                                                                                       none up to 4000      none                                    C8H12S
CC(C)(C)NC(=O)[SiH2]C([SiH2]C(=O)NC(C)(C)C)([SiH2]C(=O)NC(C)(C)C)[SiH2]C(=O)NC(C)(C)C                                 3200                 C–Si and N–H                            C16H39N3O3Si4 and C5H9NO
BC=CCC=CB                                                                                                             1800                 B–C and B–H                             C5H7B and BH3
PB1N(P)BN(P)B(P)N1P                                                                                                   4000                 B–H, 4 B–N, B–P and P–H                 B2P3H6N2, BP2H4N and H